Electron affinities of radicals, computed (gas phase, 298.15 K, ±0.5 kcal/mol)

radical	anion	electron affinity (kcal/mol)
N[CH]S(=O)(=O)NCC1CC1	N[CH-]S(=O)(=O)NCC1CC1	34.7
N[CH]S(=O)(=O)NCCl	N[CH-]S(=O)(=O)NCCl	39.8
N[CH]S(=O)(=O)NC[N+](=O)[O-]	N[CH-]S(=O)(=O)NC[N+](=O)[O-]	46.2
[NH]CS(=O)(=O)NCC1CC1	[NH-]CS(=O)(=O)NCC1CC1	49.6
N[CH]S(=O)(=O)NCC(=O)O	N[CH-]S(=O)(=O)NCC(=O)O	51.6
NCS(=O)(=O)N[CH]C(=O)O	NCS(=O)(=O)N[CH-]C(=O)O	52.4
NCS(=O)(=O)[N]CC1CC1	NCS(=O)(=O)[N-]CC1CC1	70.4
NCS(=O)(=O)[N]CC(=O)O	NCS(=O)(=O)[N-]CC(=O)O	90.8
NCS(=O)(=O)[N]C[N+](=O)[O-]	NCS(=O)(=O)[N-]C[N+](=O)[O-]	93.3
NCS(=O)(=O)NCC([O])=O	NCS(=O)(=O)NCC(=O)[O-]	106.0